# Molecules in contact, calculated (gas phase, best geometry found, against the relaxed molecules far apart, ±0.4 kJ/mol)

| pair | energy gained on contact (kJ/mol) |
| --- | --- |
| CNC (dimethylamine) with S (hydrogen sulfide) | 20 |